# Geometry and vibrations of CCc1c(S)cccc1OC, C9H12OS (calculated, gas phase, Å, at the energy minimum)

23
C9H12OS
C -0.333 -2.446 -1.052
C 0.555 -1.830 0.029
C 0.585 -0.330 -0.061
C 1.551 0.352 -0.799
S 2.791 -0.600 -1.628
C 1.542 1.748 -0.889
C 0.556 2.465 -0.238
C -0.431 1.815 0.499
C -0.412 0.427 0.577
O -1.339 -0.299 1.261
C -2.357 0.421 1.926
H -1.357 -2.091 -0.946
H -0.338 -3.533 -0.980
H 0.023 -2.171 -2.044
H 0.188 -2.119 1.012
H 1.571 -2.219 -0.060
H 3.434 0.449 -2.148
H 2.299 2.262 -1.463
H 0.545 3.544 -0.304
H -1.194 2.392 0.996
H -2.986 -0.324 2.403
H -2.953 1.003 1.222
H -1.940 1.085 2.685

Frequencies (harmonic, cm-1): 65, 73, 106, 176, 189, 202, 222, 224, 284, 296, 358, 366, 408, 509, 524, 564, 584, 652, 740, 781, 784, 795, 866, 867, 952, 970, 985, 1081, 1092, 1103, 1109, 1183, 1183, 1210, 1220, 1238, 1278, 1305, 1355, 1361, 1409, 1474, 1490, 1497, 1505, 1507, 1509, 1515, 1520, 1628, 1637, 2719, 3023, 3039, 3054, 3092, 3102, 3118, 3126, 3157, 3185, 3201, 3228
Zero-point energy: 5.145 eV
Entropy at 298.15 K (vibrations below 60 cm^-1 counted as 60): 440.3 J/(mol K)
Rotational constants (GHz): 1.411, 0.781, 0.529